Enthalpies of isomers (calculated, isolated molecules, 298.15 K)

C6H14NO2P (±0.5 kcal/mol):

isomer	relative enthalpy (kcal/mol)
CC(=O)O[C@@H](N)CP(C)C	0.0
CC(=O)NC[C@@H](O)P(C)C	4.2
CP(C)[C@@H](O)CC(=O)CN	19.8

C10H15N5O4 (±0.3 kcal/mol):

isomer	relative enthalpy (kcal/mol)
CC(=O)[C@@H](O/N=C/c1nnno1)O[C@@H]1CCCCN1	0.0
CC(=O)[C@@H](O/N=C/c1nnno1)O[C@H]1CCCCN1	0.2
CC(=O)[C@@H](O/N=C\c1nnno1)O[C@@H]1CCCCN1	0.8
CC(=O)[C@@H](O/N=C\c1nnno1)O[C@H]1CCCCN1	0.9

C11H21NO (±0.2 kcal/mol):

isomer	relative enthalpy (kcal/mol)
CCO[C@@]12NCC[C@@H]1CCC[C@@H]2C	0.0
CCO[C@@]12NCC[C@@H]1CCC[C@H]2C	0.5
CCO[C@@]12NCC[C@H]1CCC[C@H]2C	2.5
CCO[C@@]12NCC[C@H]1CCC[C@@H]2C	2.6

C15H23FNOP (±0.3 kcal/mol):

isomer	relative enthalpy (kcal/mol)
CNc1c(F)cccc1[C@@](C)([C@H]1CCOC1)P(C)C	0.0
CNc1c(F)cccc1[C@@](C)([C@@H]1CCOC1)P(C)C	0.1

C5H9BrOSi (±0.18 kcal/mol):

isomer	relative enthalpy (kcal/mol)
C=C[C@@H]([SiH3])O/C=C\Br	0.0
C=C[C@@H]([SiH3])O/C=C/Br	0.9

C14H16O3 (±0.7 kcal/mol):

isomer	relative enthalpy (kcal/mol)
COC(=O)CC(=O)/C=C/CCc1ccccc1	0.0
C=C[C@@H](OC/C=C/c1ccc(C)cc1)C(=O)O	14.6
C=C(CO/C=C\c1ccc(C)cc1)OC(C)=O	16.5
C=C(CO/C=C/C(=O)OC)Cc1ccccc1	19.2
C=C[C@@H](O/C=C\c1ccc(OC)cc1)C(C)=O	37.2
C=C[C@@H](OC/C=C/C=O)c1ccc(OC)cc1	45.7